Distorted molecules: calculated forces (meV/Å, ±9) and positions (Å); atoms in the order of the SMILES, hydrogens last

## c1cocn1

Energy above the relaxed shape: 4182 meV

Forces:
C1 15696 5869 2539
C2 -16824 -11981 -16142
O3 -1057 1310 3843
C4 89 1621 3792
N5 405 1369 2936
H6 -320 -138 -94
H7 1855 1877 3069
H8 153 72 57

Positions:
C1 0.882 0.051 -0.519
C2 -0.201 -0.309 -0.588
O3 -1.165 -0.267 0.212
C4 -0.397 0.357 1.131
N5 0.819 0.575 0.769
H6 1.784 0.080 -1.101
H7 -0.732 -0.948 -1.709
H8 -0.867 0.608 2.065

## O=C(Cc1ccccc1)CP(=O)(O)O

Energy above the relaxed shape: 5168 meV

Forces:
O1 6130 379 1757
C2 -7708 -1917 2898
C3 -1589 313 1859
C4 7107 -1361 4361
C5 -934 -1674 -2572
C6 1917 3808 4267
C7 -6340 248 -4306
C8 1170 2355 2874
C9 1448 -2992 -1771
C10 7917 2110 -2734
P11 -354 5028 -2741
O12 -1620 -2957 3896
O13 -914 -229 -2054
O14 2138 -6189 3329
H15 -135 1891 -1276
H16 -776 -1503 -1917
H17 -358 364 317
H18 -1161 -13 -844
H19 1069 -1444 -82
H20 -256 -107 -381
H21 -1239 -466 -1228
H22 -670 -27 -381
H23 -4393 818 -987
H24 36 -418 414
H25 -487 3983 -2697

Positions:
O1 2.280 -1.381 0.637
C2 1.430 -1.309 -0.155
C3 0.100 -1.883 0.369
C4 -1.097 -0.747 0.534
C5 -2.209 -0.761 -0.193
C6 -3.131 0.209 -0.030
C7 -2.727 1.205 1.057
C8 -1.668 1.107 1.830
C9 -0.757 0.159 1.627
C10 1.203 -0.644 -1.351
P11 2.323 0.897 -1.343
O12 2.483 1.751 -2.650
O13 1.811 1.778 -0.017
O14 3.720 0.655 -0.804
H15 0.246 -2.590 1.289
H16 -0.297 -2.526 -0.333
H17 -2.262 -1.544 -0.964
H18 -4.018 0.383 -0.546
H19 -3.445 2.089 1.182
H20 -1.489 1.834 2.631
H21 0.185 0.142 2.259
H22 1.772 -1.188 -2.119
H23 0.345 -0.251 -1.632
H24 1.485 2.620 -0.388
H25 3.686 -0.379 -0.039

## O=[N+]([O-])c1ccc(N2C[C@@H]2OC(F)(F)F)cc1

Energy above the relaxed shape: 590 meV

Forces:
O1 672 610 410
N2 -2468 470 -1224
O3 1252 -970 476
C4 192 -431 298
C5 -147 -137 33
C6 1019 90 423
C7 -1757 2484 -576
N8 -784 -1666 178
C9 2958 -1577 2175
C10 -1904 3094 -1366
O11 2443 -1161 261
C12 -2177 -652 193
F13 403 410 -344
F14 -110 342 -282
F15 147 471 175
C16 3737 227 1970
C17 -1989 -1454 -1422
H18 239 -196 -1
H19 118 -283 51
H20 -930 -42 -1395
H21 -114 137 94
H22 217 -250 281
H23 -913 282 -442
H24 -104 204 31

Positions:
O1 -3.971 -1.977 -1.902
N2 -2.966 -2.589 -1.506
O3 -2.914 -3.790 -1.647
C4 -1.909 -1.827 -0.901
C5 -2.043 -0.453 -0.760
C6 -1.016 0.210 -0.128
C7 0.138 -0.499 0.342
N8 1.128 0.273 0.996
C9 2.505 0.067 0.616
C10 1.843 1.275 0.318
O11 2.089 2.439 1.080
C12 1.262 3.447 1.054
F13 1.693 4.411 1.823
F14 0.064 3.057 1.564
F15 1.014 3.866 -0.192
C16 0.175 -1.860 0.178
C17 -0.813 -2.527 -0.412
H18 -2.935 0.063 -1.102
H19 -1.084 1.288 0.011
H20 3.219 0.054 1.503
H21 2.750 -0.615 -0.195
H22 1.541 1.534 -0.703
H23 1.079 -2.381 0.577
H24 -0.769 -3.603 -0.548